# Calculated geometry and vibrations of CC(C)(C)[C@@H]1CCC[C@@H](C(=O)O[C@H]2CCOC2)CC1, C16H28O3 (gas phase, Å, at the energy minimum)

47
CC(C)(C)[C@@H]1CCC[C@@H](C(=O)O[C@H]2CCOC2)CC1 C16H28O3
C 0.449 -1.079 4.513
C -0.665 -1.386 3.512
C -1.939 -0.657 3.948
C -0.964 -2.886 3.547
C -0.285 -0.951 2.072
C 0.766 -1.875 1.442
C 1.440 -1.344 0.175
C 0.499 -0.676 -0.830
C 0.341 0.833 -0.581
C -0.386 1.409 -1.772
O -1.585 1.468 -1.897
O 0.471 1.807 -2.732
C -0.156 2.260 -3.949
C 0.950 2.788 -4.848
C 1.334 1.540 -5.626
O 0.088 0.916 -5.898
C -0.726 1.073 -4.740
C -0.393 1.208 0.703
C 0.113 0.531 1.977
H 0.673 -0.013 4.552
H 1.370 -1.611 4.269
H 0.145 -1.391 5.513
H -1.804 0.422 4.003
H -2.246 -0.999 4.937
H -2.756 -0.861 3.254
H -1.710 -3.152 2.795
H -0.072 -3.485 3.369
H -1.360 -3.164 4.525
H -1.206 -1.065 1.488
H 1.548 -2.097 2.172
H 0.291 -2.828 1.204
H 2.227 -0.634 0.437
H 1.944 -2.181 -0.310
H -0.484 -1.155 -0.821
H 0.903 -0.805 -1.836
H 1.345 1.264 -0.570
H -0.914 2.993 -3.691
H 1.760 3.229 -4.273
H 0.541 3.532 -5.529
H 1.822 1.736 -6.576
H 1.970 0.886 -5.020
H -1.750 1.240 -5.064
H -0.694 0.172 -4.123
H -0.328 2.292 0.820
H -1.452 0.976 0.576
H 1.198 0.642 2.067
H -0.311 1.079 2.818

Frequencies (harmonic, cm-1): 13, 23, 34, 64, 83, 90, 97, 143, 158, 196, 212, 218, 236, 247, 258, 268, 287, 309, 327, 336, 367, 379, 386, 410, 429, 447, 464, 502, 520, 540, 632, 713, 720, 750, 776, 782, 842, 847, 877, 885, 898, 914, 928, 941, 945, 949, 950, 958, 969, 990, 1012, 1031, 1034, 1041, 1053, 1058, 1068, 1097, 1099, 1132, 1144, 1148, 1155, 1185, 1192, 1217, 1231, 1234, 1240, 1252, 1261, 1271, 1285, 1295, 1308, 1311, 1333, 1338, 1346, 1355, 1359, 1368, 1377, 1386, 1390, 1397, 1402, 1404, 1406, 1412, 1428, 1431, 1480, 1482, 1489, 1490, 1493, 1495, 1498, 1504, 1509, 1513, 1514, 1521, 1526, 1527, 1781, 2991, 3007, 3024, 3026, 3027, 3028, 3030, 3031, 3032, 3037, 3040, 3047, 3067, 3074, 3076, 3083, 3085, 3090, 3095, 3099, 3102, 3110, 3116, 3117, 3118, 3126, 3132, 3142
Zero-point energy: 266.7 kcal/mol
Entropy at 298.15 K (vibrations below 60 cm^-1 counted as 60): 597.5 J/(mol K)
Rotational constants (GHz): 1.056, 0.139, 0.135